Calculated tautomers (gas phase, 298.15 K, ±0.03 eV)

tautomer A: tautomer B; ΔH (A to B) (eV); ΔG (A to B) (eV)
C=C(O)NCC(=O)c1cccc([N+](=O)[O-])c1: CC(=O)NCC(=O)c1cccc([N+](=O)[O-])c1; -1.076; -1.118
CC(O)=NCC(=O)c1cccc([N+](=O)[O-])c1: CC(=O)NCC(=O)c1cccc([N+](=O)[O-])c1; -0.584; -0.661
C=C(O)NC=C(O)c1cccc([N+](=O)[O-])c1: CC(=O)NCC(=O)c1cccc([N+](=O)[O-])c1; -1.403; -1.440
CC(O)=NC=C(O)c1cccc([N+](=O)[O-])c1: CC(=O)NCC(=O)c1cccc([N+](=O)[O-])c1; -0.633; -0.665
C=C(O)Oc1cccc(CC#CC)c1: CC#CCc1cccc(OC(C)=O)c1; -1.054; -1.078
CP(C)NC(=C(O)O)C(F)F: CP(C)NC(C(=O)O)C(F)F; -0.826; -0.807